Acidities (computed, isolated molecules, 298.15 K, ±0.5 kcal/mol)

**NCc1coc(CN)n1**

ion formed	atom	deprotonation enthalpy (kcal/mol)
[NH-]Cc1nc(CN)co1	N	387.2
[NH-]Cc1coc(CN)n1	N	392.8

**CS(=O)(=O)c1conn1**

ion formed	atom	deprotonation enthalpy (kcal/mol)
[CH2-]S(=O)(=O)c1conn1	C	353.1

**C=CCOc1cccc(NC(C)=O)c1**

ion formed	atom	deprotonation enthalpy (kcal/mol)
C=CCOc1cccc([N-]C(C)=O)c1	N	346.5
C=CCOc1cccc(NC([CH2-])=O)c1	C	364.8

**C=CC(C#N)OC(=O)Cc1ccc([N+](=O)[O-])cc1**

ion formed	atom	deprotonation enthalpy (kcal/mol)
C=CC(C#N)OC(=O)[CH-]c1ccc([N+](=O)[O-])cc1	C	324.8
C=C[C-](C#N)OC(=O)Cc1ccc([N+](=O)[O-])cc1	C	344.1

**CSC1CNC1=O**

ion formed	atom	deprotonation enthalpy (kcal/mol)
CSC1C[N-]C1=O	N	351.3
CS[C-]1CNC1=O	C	362.8

**C=C(C=CC=O)S(C)(=O)=O**

ion formed	atom	deprotonation enthalpy (kcal/mol)
C=C(C=CC=O)S([CH2-])(=O)=O	C	354.6

**Sc1nccc2n[nH]nc12**

ion formed	atom	deprotonation enthalpy (kcal/mol)
Sc1nccc2n[n-]nc12	N	324.1
[S-]c1nccc2n[nH]nc12	S	334.5

**CC(=O)NC1CN(C=O)CCO1**

ion formed	atom	deprotonation enthalpy (kcal/mol)
CC(=O)[N-]C1CN(C=O)CCO1	N	346.2
[CH2-]C(=O)NC1CN(C=O)CCO1	C	366.0